Relaxed molecules, calculated positions (Å). Atoms in the order of the SMILES, hydrogens last

CC(=O)Oc1ncccc1C

Bonds of each atom but hydrogen, with their lengths:
C1: C2 1.497, H12 1.083, H13 1.087, H14 1.089
C2: C1 1.497, O3 1.198, O4 1.362
O3: C2 1.198
O4: C2 1.362, C5 1.391
C5: O4 1.391, N6 1.314, C10 1.396
N6: C5 1.314, C7 1.339
C7: N6 1.339, C8 1.385, H15 1.082
C8: C7 1.385, C9 1.391, H16 1.079
C9: C8 1.391, C10 1.388, H17 1.082
C10: C5 1.396, C9 1.388, C11 1.497
C11: C10 1.497, H18 1.090, H19 1.088, H20 1.088

atom x y z
C1 -3.251 -0.566 -0.757
C2 -1.927 -0.624 -0.061
O3 -1.499 -1.542 0.579
O4 -1.233 0.529 -0.269
C5 0.009 0.612 0.351
N6 0.030 1.306 1.467
C7 1.220 1.461 2.061
C8 2.392 0.930 1.549
C9 2.329 0.206 0.363
C10 1.110 0.026 -0.276
C11 0.964 -0.748 -1.549
H12 -3.835 -1.438 -0.491
H13 -3.774 0.347 -0.483
H14 -3.086 -0.545 -1.833
H15 1.220 2.033 2.979
H16 3.329 1.083 2.061
H17 3.225 -0.220 -0.069
H18 0.410 -1.670 -1.375
H19 0.423 -0.170 -2.296
H20 1.942 -1.006 -1.951

CN(C)/C=C/[SiH3]

Bonds of each atom but hydrogen, with their lengths:
C1: N2 1.442, H7 1.096, H8 1.087, H9 1.088
N2: C1 1.442, C3 1.448, C4 1.372
C3: N2 1.448, H10 1.096, H11 1.088, H12 1.089
C4: N2 1.372, C5 1.352, H13 1.085
C5: C4 1.352, Si6 1.836, H14 1.084
Si6: C5 1.836, H15 1.479, H16 1.480, H17 1.479

atom x y z
C1 1.840 -0.077 -0.724
N2 0.454 0.166 -1.041
C3 -0.004 -0.400 -2.293
C4 -0.445 0.201 -0.005
C5 -0.175 0.191 1.320
Si6 -1.524 0.359 2.554
H7 2.003 -1.082 -0.317
H8 2.185 0.651 0.006
H9 2.434 0.035 -1.629
H10 0.039 -1.495 -2.295
H11 -1.033 -0.096 -2.472
H12 0.612 -0.028 -3.110
H13 -1.474 0.275 -0.342
H14 0.854 0.089 1.646
H15 -1.403 1.588 3.368
H16 -1.546 -0.776 3.503
H17 -2.814 0.398 1.832

CC(=O)NC#CCCN

Bonds of each atom but hydrogen, with their lengths:
C1: C2 1.502, H10 1.083, H11 1.089, H12 1.089
C2: C1 1.502, O3 1.211, N4 1.386
O3: C2 1.211
N4: C2 1.386, C5 1.350, H13 1.007
C5: N4 1.350, C6 1.206
C6: C5 1.206, C7 1.464
C7: C6 1.464, C8 1.525, H14 1.091, H15 1.091
C8: C7 1.525, N9 1.458, H16 1.090, H17 1.096
N9: C8 1.458, H18 1.011, H19 1.013

atom x y z
C1 0.809 2.431 -1.268
C2 1.256 1.435 -2.299
O3 1.991 1.692 -3.227
N4 0.768 0.147 -2.142
C5 -0.050 -0.260 -1.148
C6 -0.789 -0.602 -0.258
C7 -1.626 -1.032 0.863
C8 -0.828 -1.783 1.924
N9 0.196 -0.904 2.477
H10 1.306 3.373 -1.466
H11 -0.271 2.560 -1.319
H12 1.046 2.080 -0.265
H13 1.063 -0.511 -2.845
H14 -2.077 -0.150 1.319
H15 -2.435 -1.662 0.491
H16 -1.504 -2.070 2.729
H17 -0.429 -2.702 1.480
H18 0.716 -1.379 3.202
H19 0.859 -0.664 1.750

C=CC[SiH2]c1ccc(Cl)cc1

Bonds of each atom but hydrogen, with their lengths:
C1: C2 1.334, H12 1.080, H13 1.083
C2: C1 1.334, C3 1.495, H14 1.086
C3: C2 1.495, Si4 1.880, H15 1.092, H16 1.093
Si4: C3 1.880, C5 1.862, H17 1.480, H18 1.480
C5: Si4 1.862, C6 1.401, C11 1.399
C6: C5 1.401, C7 1.389, H19 1.082
C7: C6 1.389, C8 1.388, H20 1.080
C8: C7 1.388, Cl9 1.731, C10 1.388
Cl9: C8 1.731
C10: C8 1.388, C11 1.391, H21 1.079
C11: C5 1.399, C10 1.391, H22 1.083

atom x y z
C1 0.148 2.595 1.295
C2 1.226 2.385 0.538
C3 1.194 2.018 -0.911
Si4 1.533 0.186 -1.166
C5 0.161 -0.855 -0.459
C6 0.017 -1.036 0.923
C7 -1.026 -1.786 1.452
C8 -1.942 -2.368 0.586
Cl9 -3.240 -3.313 1.234
C10 -1.833 -2.214 -0.789
C11 -0.782 -1.459 -1.298
H12 0.238 2.829 2.345
H13 -0.850 2.541 0.879
H14 2.208 2.443 0.997
H15 0.218 2.249 -1.343
H16 1.945 2.583 -1.469
H17 2.813 -0.154 -0.506
H18 1.630 -0.108 -2.613
H19 0.727 -0.586 1.604
H20 -1.131 -1.923 2.518
H21 -2.555 -2.680 -1.442
H22 -0.698 -1.346 -2.372

C#CCSC(=O)CCN

Bonds of each atom but hydrogen, with their lengths:
C1: C2 1.205, H10 1.061
C2: C1 1.205, C3 1.454
C3: C2 1.454, S4 1.815, H11 1.088, H12 1.088
S4: C3 1.815, C5 1.773
C5: S4 1.773, O6 1.209, C7 1.512
O6: C5 1.209
C7: C5 1.512, C8 1.517, H13 1.092, H14 1.093
C8: C7 1.517, N9 1.459, H15 1.094, H16 1.090
N9: C8 1.459, H17 1.011, H18 1.012

atom x y z
C1 0.673 -2.322 -4.305
C2 0.374 -1.532 -3.446
C3 0.023 -0.587 -2.398
S4 0.765 -1.131 -0.833
C5 0.177 0.196 0.186
O6 -0.513 1.088 -0.249
C7 0.634 0.099 1.624
C8 -0.008 1.156 2.503
N9 -1.448 0.933 2.585
H10 0.931 -3.015 -5.066
H11 0.392 0.411 -2.625
H12 -1.055 -0.529 -2.264
H13 0.392 -0.899 1.994
H14 1.723 0.196 1.628
H15 0.261 2.147 2.126
H16 0.408 1.062 3.506
H17 -1.849 1.502 3.318
H18 -1.879 1.225 1.717

C#C[C@H](F)Cl

Bonds of each atom but hydrogen, with their lengths:
C1: C2 1.203, H6 1.062
C2: C1 1.203, C3 1.454
C3: C2 1.454, F4 1.362, Cl5 1.774, H7 1.085
F4: C3 1.362
Cl5: C3 1.774

atom x y z
C1 -1.495 -0.696 0.605
C2 -0.450 -0.240 0.222
C3 0.828 0.279 -0.239
F4 1.321 1.187 0.649
Cl5 0.654 1.067 -1.819
H6 -2.421 -1.089 0.944
H7 1.564 -0.509 -0.363

O=C(COc1ccccc1)/N=C/[C@H]1CO1

Bonds of each atom but hydrogen, with their lengths:
O1: C2 1.207
C2: O1 1.207, C3 1.521, N11 1.399
C3: C2 1.521, O4 1.410, H16 1.089, H17 1.090
O4: C3 1.410, C5 1.364
C5: O4 1.364, C6 1.396, C10 1.392
C6: C5 1.396, C7 1.385, H18 1.080
C7: C6 1.385, C8 1.395, H19 1.080
C8: C7 1.395, C9 1.387, H20 1.081
C9: C8 1.387, C10 1.396, H21 1.080
C10: C5 1.392, C9 1.396, H22 1.080
N11: C2 1.399, C12 1.269
C12: N11 1.269, C13 1.471, H23 1.092
C13: C12 1.471, C14 1.468, O15 1.429, H24 1.083
C14: C13 1.468, O15 1.423, H25 1.082, H26 1.085
O15: C13 1.429, C14 1.423

atom x y z
O1 1.794 -0.267 3.027
C2 1.224 0.474 2.264
C3 1.985 1.450 1.379
O4 1.288 1.808 0.207
C5 1.045 0.814 -0.695
C6 0.177 1.148 -1.736
C7 -0.147 0.202 -2.695
C8 0.384 -1.086 -2.626
C9 1.249 -1.409 -1.591
C10 1.589 -0.465 -0.620
N11 -0.167 0.611 2.201
C12 -0.856 -0.307 1.660
C13 -2.318 -0.191 1.542
C14 -2.943 -0.616 0.283
O15 -3.010 -1.437 1.443
H16 2.119 2.376 1.936
H17 2.966 1.025 1.166
H18 -0.228 2.149 -1.767
H19 -0.818 0.469 -3.498
H20 0.129 -1.823 -3.374
H21 1.671 -2.401 -1.528
H22 2.262 -0.746 0.176
H23 -0.413 -1.206 1.227
H24 -2.794 0.571 2.147
H25 -3.876 -0.153 -0.010
H26 -2.314 -0.993 -0.516

CC(C)[C@H]1C=CCC1

Bonds of each atom but hydrogen, with their lengths:
C1: C2 1.524, H9 1.090, H10 1.089, H11 1.093
C2: C1 1.524, C3 1.524, C4 1.530, H12 1.096
C3: C2 1.524, H13 1.092, H14 1.089, H15 1.091
C4: C2 1.530, C5 1.510, C8 1.544, H16 1.100
C5: C4 1.510, C6 1.333, H17 1.080
C6: C5 1.333, C7 1.505, H18 1.082
C7: C6 1.505, C8 1.537, H19 1.090, H20 1.094
C8: C4 1.544, C7 1.537, H21 1.088, H22 1.093

atom x y z
C1 1.700 -0.738 -1.508
C2 1.092 -0.526 -0.127
C3 2.119 0.117 0.798
C4 -0.180 0.321 -0.195
C5 -1.310 -0.274 -1.001
C6 -2.491 -0.120 -0.402
C7 -2.361 0.618 0.903
C8 -0.850 0.548 1.177
H9 2.619 -1.320 -1.441
H10 1.022 -1.264 -2.179
H11 1.947 0.224 -1.964
H12 0.812 -1.502 0.285
H13 2.390 1.108 0.427
H14 1.738 0.231 1.812
H15 3.029 -0.482 0.846
H16 0.101 1.288 -0.638
H17 -1.170 -0.726 -1.972
H18 -3.440 -0.436 -0.814
H19 -2.953 0.178 1.706
H20 -2.702 1.651 0.787
H21 -0.471 1.427 1.694
H22 -0.643 -0.323 1.804